Computed electron affinities of radicals (gas phase, 298.15 K, machine-learned potential, ±0.03 eV):

radical	anion	electron affinity (eV)
Cc1ccc(CC(C)OC(=O)[CH]C2CCC2)cc1	Cc1ccc(CC(C)OC(=O)[CH-]C2CCC2)cc1	1.817
CS(=O)(=O)[CH]OC(=O)NCCc1ccccc1	CS(=O)(=O)[CH-]OC(=O)NCCc1ccccc1	2.179
c1ccc(C[N]c2ccncc2)cc1	c1ccc(C[N-]c2ccncc2)cc1	2.409
[CH2]S(=O)(=O)COC(=O)NCCc1ccccc1	[CH2-]S(=O)(=O)COC(=O)NCCc1ccccc1	2.484
CC[N]C(=O)c1cccc(C(F)(F)F)c1	CC[N-]C(=O)c1cccc(C(F)(F)F)c1	3.183
CS(=O)(=O)COC(=O)[N]CCc1ccccc1	CS(=O)(=O)COC(=O)[N-]CCc1ccccc1	3.568
[C]#CCSCO	[C-]#CCSCO	3.608